Conformers (computed, isolated molecules, atoms numbered as in the SMILES, hydrogens last, machine-learned potential, ±0.1 kcal/mol)

**O=C(O)c1ccc(Cl)nn1**

conformer: shape, relative energy (kcal/mol)
1: O1-C2-O3-H11 180°; O1-C2-C4-C5 0°; hydrogen bond O3-H···N10 2.01 Å, 0.00
2: O1-C2-O3-H11 0°; O1-C2-C4-C5 0°, 3.29
3: O1-C2-O3-H11 0°; O1-C2-C4-C5 180°, 5.10

**O=C(O)c1ccc(F)nn1**

1: O1-C2-O3-H11 180°; O1-C2-C4-C5 1°; hydrogen bond O3-H···N10 2.01 Å, 0.00
2: O1-C2-O3-H11 0°; O1-C2-C4-C5 1°, 3.23
3: O1-C2-O3-H11 0°; O1-C2-C4-C5 180°, 5.07

**O=Cc1ccc(C=O)nn1**

1: O1-C2-C3-C4 0°; C5-C6-C7-O8 0°, 0.00
2: O1-C2-C3-C4 1°; C5-C6-C7-O8 -180°, 5.54

**O=Cc1cccnn1**

1: O1-C2-C3-C4 0°, 0.00
2: O1-C2-C3-C4 179°, 5.67